Relaxed molecules: calculated positions (Å); atoms in no particular order

12
C4H4FNO2
H 0.550 3.068 0.079
C -0.733 -1.588 -0.658
O -0.607 -1.439 -1.845
C 0.321 0.936 0.048
F 1.823 2.158 1.346
N 0.289 -1.491 0.287
H -2.520 -2.075 -0.781
O -1.881 -1.959 -0.067
C 0.775 -0.345 0.573
C 0.846 2.096 0.440
H -0.457 0.965 -0.700
H 1.597 -0.326 1.279

Bonds of each atom but hydrogen, with their lengths:
C2: O3 1.203, N6 1.395, O8 1.343
O3: C2 1.203
C4: C9 1.457, C10 1.332, H11 1.080
F5: C10 1.334
N6: C2 1.395, C9 1.277
O8: C2 1.343, H7 0.965
C9: C4 1.457, N6 1.277, H12 1.084
C10: H1 1.078, C4 1.332, F5 1.334

Double bonds: C2=O3, C4=C10, N6=C9

SMILES: O=C(O)/N=C\C=C/F

Atoms in the order of the SMILES: O3, C2, O8, N6, C9, C4, C10, F5

15
C6H7FO
C -0.286 0.789 -0.354
H -1.766 0.404 -1.917
H -0.564 -1.281 -0.542
F -2.339 2.789 -2.645
H 1.434 -0.117 1.544
C -1.459 2.450 -1.691
C -1.228 1.175 -1.381
C -0.037 -0.491 -0.017
C 1.118 -2.180 1.311
H -0.989 3.307 -1.232
C 0.897 -0.894 1.008
O 1.972 -2.646 2.257
H 0.610 -2.989 0.804
H 0.239 1.584 0.166
H 2.396 -1.900 2.689

Bonds of each atom but hydrogen, with their lengths:
C1: C7 1.446, C8 1.347, H14 1.085
F4: C6 1.341
C6: F4 1.341, C7 1.332, H10 1.080
C7: C1 1.446, H2 1.082, C6 1.332
C8: C1 1.347, H3 1.085, C11 1.444
C9: C11 1.340, O12 1.357, H13 1.081
C11: H5 1.086, C8 1.444, C9 1.340
O12: C9 1.357, H15 0.961

Double bonds: C1=C8, C6=C7, C9=C11

SMILES: O/C=C/C=C/C=C/F

Atoms in the order of the SMILES: O12, C9, C11, C8, C1, C7, C6, F4

21
C9H9FO2
H 1.610 0.574 2.974
C -2.486 -0.382 -0.041
C 0.715 -0.358 1.264
F 0.284 -1.824 -1.978
C 2.270 1.380 -0.250
O -3.358 0.608 -0.309
H -2.162 -1.373 -1.866
C -0.303 -1.343 -0.809
H 2.879 2.049 -0.841
H -3.902 0.713 0.482
H -1.421 0.222 -1.790
C 0.641 -0.395 -0.126
C 1.558 0.552 1.895
H 1.379 0.435 -1.962
H 2.997 2.121 1.629
C -1.609 -0.686 -1.222
H 0.107 -1.034 1.847
C 2.337 1.420 1.139
H -0.504 -2.202 -0.169
O -2.456 -0.956 1.017
C 1.423 0.479 -0.881

Bonds of each atom but hydrogen, with their lengths:
C2: O6 1.346, C16 1.502, O20 1.204
C3: C12 1.392, C13 1.392, H17 1.080
F4: C8 1.394
C5: H9 1.081, C18 1.391, C21 1.388
O6: C2 1.346, H10 0.966
C8: F4 1.394, C12 1.502, C16 1.519, H19 1.090
C12: C3 1.392, C8 1.502, C21 1.395
C13: H1 1.080, C3 1.392, C18 1.390
C16: C2 1.502, H7 1.092, C8 1.519, H11 1.087
C18: C5 1.391, C13 1.390, H15 1.080
O20: C2 1.204
C21: C5 1.388, C12 1.395, H14 1.083

Double bond: C2=O20
Aromatic bonds: C3:C12, C3:C13, C5:C18, C5:C21, C12:C21, C13:C18

SMILES: O=C(O)C[C@@H](F)c1ccccc1

Atoms in the order of the SMILES: O20, C2, O6, C16, C8, F4, C12, C21, C5, C18, C13, C3